Bond strengths, calculated (isolated molecules, 298.15 K, ±0.4 kcal/mol):

**N=C(N)CC(=O)O**

bond: radicals formed, bond dissociation enthalpy (kcal/mol)
- C-C: N=[C]N + [CH2]C(=O)O, 87.2
- C-C: [CH2]C(=N)N + O=[C]O, 87.2
- C-H: N=C(N)[CH]C(=O)O + hydrogen atom ([H]), 90.1
- N-H: [N]=C(N)CC(=O)O + hydrogen atom ([H]), 97.4
- C-N: N=[C]CC(=O)O + amino radical ([NH2]), 99.9
- N-H: [NH]C(=N)CC(=O)O + hydrogen atom ([H]), 102.8
- C-O: N=C(N)C[C]=O + hydroxyl radical ([OH]), 111.0
- O-H: N=C(N)CC([O])=O + hydrogen atom ([H]), 112.3

**N=C(N)CC1CCC1**

- C-C: [CH2]C(=N)N + [CH]1CCC1, 83.7
- C-C: N=[C]N + [CH2]C1CCC1, 88.8
- C-H: N=C(N)[CH]C1CCC1 + hydrogen atom ([H]), 92.0
- N-H: [N]=C(N)CC1CCC1 + hydrogen atom ([H]), 95.8
- C-N: N=[C]CC1CCC1 + amino radical ([NH2]), 96.1
- C-H: N=C(N)C[C]1CCC1 + hydrogen atom ([H]), 98.3
- C-H: N=C(N)CC1C[CH]C1 + hydrogen atom ([H]), 100.1
- C-H: N=C(N)CC1[CH]CC1 + hydrogen atom ([H]), 100.4
- N-H: [NH]C(=N)CC1CCC1 + hydrogen atom ([H]), 100.6

**N=C(N)CCCO**

- C-C: [CH2]C(=N)N + [CH2]CO, 84.4
- C-C: [CH2]CC(=N)N + [CH2]O, 88.0
- C-H: N=C(N)CC[CH]O + hydrogen atom ([H]), 90.8
- C-C: N=[C]N + [CH2]CCO, 91.3
- C-H: N=C(N)[CH]CCO + hydrogen atom ([H]), 92.1
- C-O: [CH2]CCC(=N)N + hydroxyl radical ([OH]), 95.8
- N-H: [N]=C(N)CCCO + hydrogen atom ([H]), 96.1
- C-N: N=[C]CCCO + amino radical ([NH2]), 97.0
- C-H: N=C(N)C[CH]CO + hydrogen atom ([H]), 97.9
- N-H: [NH]C(=N)CCCO + hydrogen atom ([H]), 100.1
- O-H: N=C(N)CCC[O] + hydrogen atom ([H]), 106.4

**N=C(N)CCN**

- C-C: [CH2]C(=N)N + [CH2]N, 77.5
- C-N: [CH2]CC(=N)N + amino radical ([NH2]), 87.5
- C-C: N=[C]N + [CH2]CN, 91.9
- C-H: N=C(N)[CH]CN + hydrogen atom ([H]), 92.7
- C-H: N=C(N)C[CH]N + hydrogen atom ([H]), 92.7
- N-H: [N]=C(N)CCN + hydrogen atom ([H]), 95.5
- C-N: N=[C]CCN + amino radical ([NH2]), 97.1
- N-H: [NH]CCC(=N)N + hydrogen atom ([H]), 99.8
- N-H: [NH]C(=N)CCN + hydrogen atom ([H]), 101.4

**N=C(N)CCl**

- C-Cl: [CH2]C(=N)N + chlorine atom ([Cl]), 76.5
- C-C: N=[C]N + [CH2]Cl, 87.2
- C-H: N=C(N)[CH]Cl + hydrogen atom ([H]), 90.2
- N-H: [N]=C(N)CCl + hydrogen atom ([H]), 96.5
- C-N: N=[C]CCl + amino radical ([NH2]), 99.2
- N-H: [NH]C(=N)CCl + hydrogen atom ([H]), 100.5

**N=C(N)CN**

- C-N: [CH2]C(=N)N + amino radical ([NH2]), 79.9
- C-H: N=C(N)[CH]N + hydrogen atom ([H]), 82.3
- C-C: N=[C]N + [CH2]N, 83.4
- N-H: [N]=C(N)CN + hydrogen atom ([H]), 95.6
- C-N: N=[C]CN + amino radical ([NH2]), 96.9
- N-H: [NH]CC(=N)N + hydrogen atom ([H]), 99.6
- N-H: [NH]C(=N)CN + hydrogen atom ([H]), 100.0